**Conformers, computed (isolated molecules, atoms numbered as in the SMILES, hydrogens last, ±0.1 kcal/mol)**

COC[C@H]1C[C@@H]1O:

{"conformer": "1", "shape": "C1-O2-C3-C4 -178°; O2-C3-C4-C5 -151°; C5-C6-O7-H17 -143°", "delta_e_kcal_per_mol": 0.00}
{"conformer": "2", "shape": "C1-O2-C3-C4 -179°; O2-C3-C4-C5 -33°; C5-C6-O7-H17 78°", "delta_e_kcal_per_mol": 0.43}
{"conformer": "3", "shape": "C1-O2-C3-C4 65°; O2-C3-C4-C5 -164°; C5-C6-O7-H17 75°", "delta_e_kcal_per_mol": 0.67}
{"conformer": "4", "shape": "C1-O2-C3-C4 178°; O2-C3-C4-C5 80°; C5-C6-O7-H17 73°", "delta_e_kcal_per_mol": 0.70}
{"conformer": "5", "shape": "C1-O2-C3-C4 -178°; O2-C3-C4-C5 -151°; C5-C6-O7-H17 75°", "delta_e_kcal_per_mol": 0.84}

C#C[C@H]1O[C@H]1COC:

{"conformer": "1", "shape": "O4-C5-C6-O7 -90°; C5-C6-O7-C8 70°", "delta_e_kcal_per_mol": 0.00}
{"conformer": "2", "shape": "O4-C5-C6-O7 168°; C5-C6-O7-C8 180°", "delta_e_kcal_per_mol": 0.21}
{"conformer": "3", "shape": "O4-C5-C6-O7 174°; C5-C6-O7-C8 -75°", "delta_e_kcal_per_mol": 0.36}
{"conformer": "4", "shape": "O4-C5-C6-O7 -90°; C5-C6-O7-C8 177°", "delta_e_kcal_per_mol": 0.40}
{"conformer": "5", "shape": "O4-C5-C6-O7 170°; C5-C6-O7-C8 83°", "delta_e_kcal_per_mol": 1.80}

C#C[C@H]1O[C@@H]1COC:

{"conformer": "1", "shape": "O4-C5-C6-O7 88°; C5-C6-O7-C8 -69°", "delta_e_kcal_per_mol": 0.00}
{"conformer": "2", "shape": "O4-C5-C6-O7 -165°; C5-C6-O7-C8 -176°", "delta_e_kcal_per_mol": 0.43}
{"conformer": "3", "shape": "O4-C5-C6-O7 87°; C5-C6-O7-C8 -179°", "delta_e_kcal_per_mol": 0.57}
{"conformer": "4", "shape": "O4-C5-C6-O7 -170°; C5-C6-O7-C8 70°", "delta_e_kcal_per_mol": 0.64}
{"conformer": "5", "shape": "O4-C5-C6-O7 -158°; C5-C6-O7-C8 -77°", "delta_e_kcal_per_mol": 1.66}

C#CC[C@H]1C=C1N(C)C:

{"conformer": "1", "shape": "C2-C3-C4-C5 -153°; C5-C6-N7-C8 18°", "delta_e_kcal_per_mol": 0.00}
{"conformer": "2", "shape": "C2-C3-C4-C5 -151°; C5-C6-N7-C8 -162°", "delta_e_kcal_per_mol": 0.05}
{"conformer": "3", "shape": "C2-C3-C4-C5 87°; C5-C6-N7-C8 18°", "delta_e_kcal_per_mol": 1.11}
{"conformer": "4", "shape": "C2-C3-C4-C5 89°; C5-C6-N7-C8 -157°", "delta_e_kcal_per_mol": 1.13}

CC(C)(C)C[C@H](C#N)c1ccccc1:

{"conformer": "1", "shape": "C1-C2-C5-C6 176°; C2-C5-C6-C7 -80°; C5-C6-C9-C10 93°", "delta_e_kcal_per_mol": 0.00}
{"conformer": "2", "shape": "C1-C2-C5-C6 48°; C2-C5-C6-C7 -172°; C5-C6-C9-C10 -117°", "delta_e_kcal_per_mol": 0.51}
{"conformer": "3", "shape": "C1-C2-C5-C6 -169°; C2-C5-C6-C7 72°; C5-C6-C9-C10 -66°", "delta_e_kcal_per_mol": 1.54}

CC(=O)OC(=O)C[N+](=O)[O-]:

{"conformer": "1", "shape": "C1-C2-O4-C5 167°; C2-O4-C5-O6 127°; O4-C5-C7-N8 -44°; C5-C7-N8-O9 -101°", "delta_e_kcal_per_mol": 0.00}
{"conformer": "2", "shape": "C1-C2-O4-C5 67°; C2-O4-C5-O6 11°; O4-C5-C7-N8 60°; C5-C7-N8-O9 -148°", "delta_e_kcal_per_mol": 0.29}
{"conformer": "3", "shape": "C1-C2-O4-C5 -174°; C2-O4-C5-O6 -163°; O4-C5-C7-N8 163°; C5-C7-N8-O9 -83°", "delta_e_kcal_per_mol": 0.46}
{"conformer": "4", "shape": "C1-C2-O4-C5 -39°; C2-O4-C5-O6 -8°; O4-C5-C7-N8 -177°; C5-C7-N8-O9 -94°", "delta_e_kcal_per_mol": 0.59}
{"conformer": "5", "shape": "C1-C2-O4-C5 153°; C2-O4-C5-O6 -23°; O4-C5-C7-N8 -7°; C5-C7-N8-O9 -84°", "delta_e_kcal_per_mol": 0.63}